## Geometry, calculated (isolated molecules, Å, at the energy minimum)

39
C13H21NO2S2
H -0.7843 -2.0367 -1.6207
O 0.0180 -0.0376 -1.5385
C 1.1029 1.4391 -0.0204
C -1.9039 -3.5940 -0.8604
H 3.5211 2.3222 -0.3503
C -0.4274 0.7765 -2.6055
H -0.0433 1.7972 -2.5364
C -1.4720 1.1497 0.0087
H -1.0058 -5.2095 -1.9041
C -1.6909 -4.3921 -2.1229
C 2.3094 3.3801 1.0337
H -0.0420 0.3257 -3.5162
H 2.2864 4.2151 1.7242
H -1.7315 -2.1215 1.1405
C -0.0770 -0.5504 2.1801
C 3.4281 3.1397 0.3499
O -2.6024 -3.9994 0.0519
C -0.1003 -0.7490 0.6636
S -2.6646 -0.2209 0.0138
H 0.7644 -1.3463 0.3636
N -1.2211 -2.4161 -0.7989
H -2.6412 -4.8212 -2.4268
S 0.5782 2.1145 2.6889
H -1.2780 -3.7963 -2.9343
H 0.2268 3.2623 0.6820
H -1.0515 -0.1863 2.5139
H -1.4852 1.6579 0.9709
H 0.0478 -1.5459 2.6138
C -1.3822 -1.5184 0.3068
C 0.9990 0.3604 2.7569
H 1.0985 0.1658 3.8246
H 1.3095 1.8971 -0.9894
C 1.0338 2.5858 0.9767
H -1.7381 1.8640 -0.7676
H 4.2935 3.7721 0.4826
H 1.9814 0.1907 2.3156
C -0.1060 0.5135 -0.2106
H 1.9677 0.8090 0.1940
H -1.5178 0.8030 -2.6538
SMILES: C=C[C@H]1C[C@]2(OC)CS[C@@H](NC(C)=O)[C@@H]2CCS1

37
C15H18N3P
H 2.6790 2.5196 1.1832
H 5.8164 1.2563 -2.5077
C -3.2539 1.5879 0.9906
H -5.5856 -1.3348 1.5712
H 2.3870 -1.3202 -2.5740
H -0.0625 -3.6839 0.4654
H 1.6010 2.9998 -0.1204
C 2.9044 -0.4550 -2.1807
C 4.1727 -0.1134 -2.6458
H -5.9438 0.3704 1.8854
H 4.7499 2.6695 -0.7779
C 4.2325 1.8024 -1.1667
H 0.1440 1.4318 1.0576
C 2.9725 1.4581 -0.6969
C -2.1360 -3.2453 0.8136
H 1.4079 -1.8283 -0.1099
H -2.5029 1.9190 0.2773
P -4.1351 0.1286 0.3099
H 4.6508 -0.7202 -3.4018
C 0.9691 0.1808 -0.5488
H 1.5279 0.4292 1.5082
N -3.1371 -2.3463 0.8116
H -3.9767 2.3911 1.1332
C 2.3189 0.3363 -1.2022
H -2.7701 1.3652 1.9420
C -5.1445 -0.3594 1.7592
C 4.8304 1.0063 -2.1416
C -0.8458 -2.9397 0.4585
N 0.6424 -1.2096 -0.3162
N -1.5738 -0.6992 0.0662
C -2.7951 -1.1157 0.4358
H -2.3991 -4.2507 1.1171
C -0.5965 -1.6076 0.0760
H 0.1868 0.5902 -1.1914
H -4.5507 -0.4107 2.6716
C 1.1038 1.0511 0.7168
C 2.1118 2.1461 0.3319
SMILES: CP(C)c1nccc(N[C@H]2CCc3ccccc32)n1

22
C7H9F3O3
C 1.6477 -1.0372 2.1911
H -0.5229 1.5525 -1.9041
C -2.7154 0.4025 -0.6414
C 0.0477 0.5707 1.7116
C -0.4919 0.4799 -1.7015
H -3.1545 -0.2616 -1.4082
H 1.8306 -1.6820 -1.3017
C -1.2446 0.1784 -0.3913
F 1.8105 -2.3447 2.2086
O 0.4035 -0.7758 1.7623
C 0.9485 0.0201 -1.6609
O 0.9429 -1.3930 -1.5166
C -0.7467 1.0087 0.7452
O -3.3894 1.2427 -0.0987
H 1.4707 0.4922 -0.8253
H 0.4120 1.1737 2.5293
H -1.1060 -0.8844 -0.1807
F 2.5796 -0.5071 1.3889
H -0.9939 -0.0276 -2.5284
F 1.8805 -0.5617 3.4160
H -1.0580 2.0429 0.7937
H 1.4491 0.3110 -2.5879
SMILES: O=C[C@H](/C=C\OC(F)(F)F)CCO

18
C5H8ClNO3
O -1.0978 -0.1534 -1.5318
H 0.8485 -2.8165 -1.2718
H -0.5417 -2.5165 -2.3552
O -0.3610 2.1960 -0.3396
C -0.0948 -2.2945 -1.3919
H 0.4351 3.5463 1.5801
N 0.3186 2.5678 1.7728
H 0.6038 2.2005 2.6591
H 0.8984 -0.5211 -1.9591
Cl -1.2059 -2.9202 -0.1391
C 0.6690 -0.5054 0.1424
H 0.1451 0.0729 2.1164
C -0.0922 1.7634 0.7738
H -1.2360 -0.0091 0.9840
C -0.1954 0.2890 1.1074
H -0.9716 0.7930 -1.3490
C 0.1079 -0.8011 -1.2514
O 1.7702 -0.8912 0.4529
SMILES: NC(=O)CC(=O)[C@H](O)CCl

31
C13H14F2O2
H -3.4144 -1.6389 5.2234
H 1.4237 1.2732 -0.1714
H 2.8128 -0.6607 -3.1017
O -2.7601 -1.5169 3.3318
C 1.0985 0.6979 -3.0278
H -0.6837 0.1848 3.8168
H 0.5593 -0.0073 -3.6657
C 0.8415 0.4340 -0.5722
H -2.7107 -0.0609 4.8101
H -1.3036 -1.2274 -0.8756
C 1.8281 -0.5961 -1.1360
H 1.2905 -1.5201 -1.3619
C -2.6142 -1.1409 4.6868
C 0.1885 0.9952 -1.8315
C 0.0334 0.3296 1.8040
C -0.1098 -0.0511 0.4781
C -1.8578 -1.0052 2.4536
C -1.1538 -0.9241 0.1530
H 0.4067 2.4141 -4.1705
F 2.0149 2.8587 -3.0913
C -2.0171 -1.3976 1.1222
H 0.8287 1.0102 2.0801
C 1.3296 1.9461 -3.8352
C 2.3453 0.0505 -2.4263
F 2.0979 1.6686 -4.9217
C -0.8275 -0.1385 2.7978
H -2.8294 -2.0649 0.8728
O -0.8661 1.5708 -1.9069
H 3.0786 0.8206 -2.1863
H 2.6215 -0.8375 -0.4326
H -1.6512 -1.4661 5.0842
SMILES: COc1ccc([C@H]2CC[C@H](C(F)F)C2=O)cc1

31
C13H14F2O2
C 1.4641 -0.1499 1.2833
H 0.8575 2.5411 5.7391
C 1.1654 1.9204 4.9046
C -0.7451 1.4090 1.8684
H 0.2953 -0.7842 -4.1577
H -1.4841 0.8251 -0.0415
C -0.5653 -1.9061 -1.1447
H -1.5322 -1.5361 -0.8044
O 0.6383 1.2154 -2.2980
C 0.4931 -0.8147 -0.9404
H 0.2140 -2.8136 -2.9504
H 2.3349 -0.7541 1.0622
O 0.1313 2.0142 3.9457
H 2.2280 0.4386 3.1967
C 1.4078 0.5288 2.5020
H -1.5970 2.0272 2.1119
H -0.3340 -2.8077 -0.5822
C 0.2967 1.3101 2.7947
C 0.3262 0.0584 -2.1806
H 2.1104 2.2917 4.5046
H -1.5286 -2.5872 -2.9976
H -1.4354 0.9815 -4.0035
C -0.5945 -2.1427 -2.6616
C -0.3536 -0.7629 -3.2820
C -1.6143 -0.0476 -3.6992
F -2.5074 -0.0313 -2.6663
H 1.2952 0.8914 5.2444
C 0.4367 -0.0665 0.3564
C -0.6716 0.7299 0.6681
F -2.2162 -0.7069 -4.7220
H 1.4846 -1.2713 -1.0499
SMILES: COc1ccc([C@H]2CC[C@@H](C(F)F)C2=O)cc1